**Electron affinities of radicals (calculated, isolated molecules, 298.15 K, ±0.5 kcal/mol)**

{"radical": "[C]#Cc1nccc(O)n1", "anion": "[C-]#Cc1nccc(O)n1", "electron_affinity_kcal_per_mol": 82.5}
{"radical": "C#Cc1nccc([O])n1", "anion": "C#Cc1nccc([O-])n1", "electron_affinity_kcal_per_mol": 84.4}